**Acidities, calculated (gas phase, 298.15 K, from a machine-learned potential, ±0.03 eV)**

**CN(C)c1cccc(C(=O)CS)c1**

| ion formed | atom | deprotonation enthalpy (eV) |
| --- | --- | --- |
| CN(C)c1cccc(C(=O)C[S-])c1 | S | 14.840 |
| CN(C)c1cccc(C(=O)[CH-]S)c1 | C | 15.219 |

**CN(C)c1cccc(C(=O)Cc2ccccc2)c1**

| ion formed | atom | deprotonation enthalpy (eV) |
| --- | --- | --- |
| CN(C)c1cccc(C(=O)[CH-]c2ccccc2)c1 | C | 15.036 |